Calculated vibrations (gas phase, harmonic)

C=CCO/C=C/c1ccc(C#N)cc1, C12H11NO

Harmonic vibrations (cm^-1): 32, 36, 61, 79, 135, 148, 189, 198, 209, 277, 321, 378, 407, 455, 480, 535, 551, 557, 575, 637, 657, 735, 769, 817, 847, 862, 890, 942, 950, 962, 975, 986, 988, 1014, 1038, 1053, 1122, 1131, 1196, 1206, 1228, 1274, 1280, 1305, 1322, 1331, 1351, 1372, 1422, 1444, 1457, 1507, 1548, 1601, 1656, 1689, 1707, 2278, 2999, 3035, 3161, 3172, 3182, 3192, 3197, 3204, 3209, 3211, 3260
Zero-point energy: 5.393 eV
Entropy at 298.15 K (vibrations below 60 cm^-1 counted as 60): 479.3 J/(mol K)
Rotational constants (GHz): 3.875, 0.213, 0.203

C=CCO/C=C\c1ccc(C#N)cc1, C12H11NO

Harmonic vibrations (cm^-1): 18, 35, 71, 93, 117, 142, 169, 222, 283, 286, 328, 389, 410, 438, 521, 548, 557, 574, 608, 653, 682, 734, 770, 781, 830, 852, 864, 916, 935, 951, 977, 993, 995, 1015, 1039, 1041, 1087, 1134, 1168, 1199, 1225, 1232, 1269, 1314, 1317, 1334, 1350, 1405, 1438, 1454, 1457, 1503, 1546, 1597, 1655, 1695, 1705, 2276, 3018, 3094, 3155, 3159, 3165, 3183, 3192, 3202, 3209, 3243, 3252
Zero-point energy: 5.398 eV
Entropy at 298.15 K (vibrations below 60 cm^-1 counted as 60): 475.6 J/(mol K)
Rotational constants (GHz): 1.797, 0.287, 0.268

C=CCO/C=C/c1ccc(C)cc1, C12H14O

Harmonic vibrations (cm^-1): 8, 37, 39, 68, 92, 161, 182, 204, 214, 287, 322, 368, 406, 412, 473, 522, 555, 575, 650, 655, 722, 797, 806, 844, 850, 889, 942, 947, 955, 963, 981, 988, 1008, 1014, 1038, 1053, 1064, 1122, 1132, 1199, 1205, 1245, 1271, 1272, 1307, 1322, 1332, 1349, 1368, 1417, 1420, 1442, 1456, 1496, 1502, 1508, 1555, 1614, 1664, 1690, 1706, 2996, 3030, 3037, 3102, 3125, 3158, 3165, 3168, 3170, 3182, 3188, 3191, 3204, 3258
Zero-point energy: 6.178 eV
Entropy at 298.15 K (vibrations below 60 cm^-1 counted as 60): 480.1 J/(mol K)
Rotational constants (GHz): 3.838, 0.258, 0.243

C=CCO/C=C/c1ccc(Cl)cc1, C11H11ClO

Harmonic vibrations (cm^-1): 33, 35, 62, 86, 152, 174, 196, 208, 286, 289, 361, 379, 414, 455, 519, 520, 574, 623, 644, 719, 733, 811, 836, 853, 886, 942, 948, 956, 964, 978, 988, 1014, 1033, 1054, 1119, 1124, 1125, 1200, 1201, 1273, 1274, 1298, 1322, 1324, 1344, 1370, 1420, 1437, 1456, 1508, 1532, 1611, 1645, 1690, 1707, 2997, 3031, 3159, 3171, 3180, 3188, 3195, 3204, 3211, 3213, 3259
Zero-point energy: 5.177 eV
Entropy at 298.15 K (vibrations below 60 cm^-1 counted as 60): 469.0 J/(mol K)
Rotational constants (GHz): 3.878, 0.202, 0.193

C=CCO/C=C\c1ccc(Cl)cc1, C11H11ClO

Harmonic vibrations (cm^-1): 16, 33, 74, 99, 127, 153, 226, 266, 284, 319, 342, 416, 417, 444, 554, 561, 600, 640, 646, 722, 762, 769, 819, 839, 853, 916, 930, 950, 965, 987, 992, 1014, 1034, 1041, 1086, 1121, 1127, 1171, 1203, 1225, 1265, 1309, 1316, 1330, 1344, 1404, 1431, 1453, 1454, 1502, 1531, 1608, 1642, 1696, 1707, 3013, 3090, 3152, 3157, 3162, 3179, 3188, 3206, 3211, 3239, 3250
Zero-point energy: 5.182 eV
Entropy at 298.15 K (vibrations below 60 cm^-1 counted as 60): 465.2 J/(mol K)
Rotational constants (GHz): 1.768, 0.277, 0.259